# Molecules in contact (calculated, isolated molecules, best geometry found, against the relaxed molecules far apart, ±0.1 kcal/mol)

pair: energy gained on contact (kcal/mol) | closest contact
CO/C=C/[SiH3] with hydrogen cyanide, C#N: 4.2 | O···H 2.05 Å
hydrogen bromide, Br with ethylene, C=C: 2.6 | H···C 2.52 Å
CO[SiH2]N with ethane, CC: 1.3 | H···H 2.37 Å
CC(=O)CF with furan, c1ccoc1: 3.5 | O···H 2.41 Å
c1cnoc1 with hydrogen chloride, Cl: 6.3 | N···H 1.93 Å
O=C1CC[C@@H]1Br with thiophene, c1ccsc1: 6.2 | H···C 2.66 Å
methyl formate, COC=O with carbon dioxide, O=C=O: 3.2 | H···O 2.66 Å
CB(C)CCCl with hydrogen bromide, Br: 4.1 | Cl···H 2.42 Å
CO[SiH2]C(N)=O with methyl formate, COC=O: 5.7 | O···H 2.29 Å
ethanol, CCO with acetylene, C#C: 3.6 | O···H 2.15 Å
hydrosulfide, [SH-] with isobutane, CC(C)C: 6.3 | S···H 2.86 Å
C=CC/C=C/C with OC=O: 5.2 | C···H 2.31 Å